## Reaction enthalpies from bond strengths (calculated, gas phase, 298.15 K, bond dissociation enthalpies in kJ/mol, machine-learned potential, ±2 kJ/mol)

NCC1COCO1 + ClCl (chlorine) → ClC1COCO1 + NCCl
Broken: C-C in NCC1COCO1 337.6, Cl-Cl in ClCl (chlorine) 242.0
Formed: C-Cl in ClC1COCO1 347.3, C-Cl in NCCl 342.8
ΔH = 579.6 - 690.1 = -110.5 kJ/mol

O=C(O)CC1COCO1 + [H][H] (hydrogen) → O=CO (formic acid) + CC1COCO1
Broken: C-C in O=C(O)CC1COCO1 393.8, H-H in [H][H] (hydrogen) 435.4
Formed: C-H in O=CO (formic acid) 411.6, C-H in CC1COCO1 430.1
ΔH = 829.2 - 841.7 = -12.5 kJ/mol

OC1COCO1 + ClCl (chlorine) → OC1COC(Cl)O1 + Cl (hydrogen chloride)
Broken: C-H in OC1COCO1 398.2, Cl-Cl in ClCl (chlorine) 242.0
Formed: C-Cl in OC1COC(Cl)O1 353.6, H-Cl in Cl (hydrogen chloride) 431.1
ΔH = 640.2 - 784.7 = -144.5 kJ/mol